Conformers, computed (isolated molecules, atoms numbered as in the SMILES, hydrogens last, ±0.1 kcal/mol)

CC(=O)N[C@@]12C[C@@H](F)C[C@H]1CN[C@H]2F:

conformer  shape                               energy above the lowest (kcal/mol)
1          C1-C2-N4-C5 167°; C2-N4-C5-C6 59°   0.00
2          C1-C2-N4-C5 172°; C2-N4-C5-C6 61°   0.55
3          C1-C2-N4-C5 169°; C2-N4-C5-C6 -27°  1.52
4          C1-C2-N4-C5 -19°; C2-N4-C5-C6 69°   2.56
5          C1-C2-N4-C5 -17°; C2-N4-C5-C6 71°   2.90

CC(=O)N[C@@]12C[C@@H](OCc3ccnnc3)CS[C@H]1C[C@H](N)N2:

conformer  shape                                                                                                                                                                                                       energy above the lowest (kcal/mol)
1          C1-C2-N4-C5 -164°; C2-N4-C5-C6 67°; C6-C7-O8-C9 -162°; C7-O8-C9-C10 180°; O8-C9-C10-C11 -98°; N4 on C5 axial; N22 on C5 equatorial; O8 on C7 axial; C19 on C18 equatorial; hydrogen bond N22-H···O3 2.14 Å  0.00
2          C1-C2-N4-C5 -177°; C2-N4-C5-C6 52°; C6-C7-O8-C9 -74°; C7-O8-C9-C10 175°; O8-C9-C10-C11 27°; N4 on C5 axial; N22 on C5 equatorial; O8 on C7 axial; C19 on C18 equatorial                                     4.36
3          C1-C2-N4-C5 -179°; C2-N4-C5-C6 59°; C6-C7-O8-C9 -70°; C7-O8-C9-C10 178°; O8-C9-C10-C11 19°; N4 on C5 axial; N22 on C5 equatorial; O8 on C7 axial; C19 on C18 equatorial                                     4.67
4          C1-C2-N4-C5 -178°; C2-N4-C5-C6 70°; C6-C7-O8-C9 -63°; C7-O8-C9-C10 -168°; O8-C9-C10-C11 -139°; hydrogen bond N22-H···O3 2.29 Å                                                                              5.25
5          C1-C2-N4-C5 -171°; C2-N4-C5-C6 52°; C6-C7-O8-C9 -74°; C7-O8-C9-C10 -68°; O8-C9-C10-C11 141°; N4 on C5 axial; N22 on C5 equatorial; O8 on C7 axial; C19 on C18 equatorial                                    5.26